Computed conformers of N#C[C@H]1CCC[C@@H](C(=O)OO)C1 (isolated molecules, atoms numbered as in the SMILES, hydrogens last, ±0.1 kcal/mol):

conformer	shape	relative energy (kcal/mol)
1	C6-C7-C8-O9 66°; C7-C8-O10-O11 179°; C8-O10-O11-H21 1°; C2 on C3 equatorial; C8 on C7 equatorial; hydrogen bond O11-H···O9 1.84 Å	0.00
2	C6-C7-C8-O9 -141°; C7-C8-O10-O11 177°; C8-O10-O11-H21 1°; C2 on C3 equatorial; C8 on C7 equatorial; hydrogen bond O11-H···O9 1.84 Å	1.16